**Electron affinities of radicals, computed (isolated molecules, 298.15 K, ±0.4 kcal/mol)**

radical,anion,electron affinity (kcal/mol)
[CH2]C(=O)NCC=S,[CH2-]C(=O)NCC=S,42.5
CC(=O)[N]CC=S,CC(=O)[N-]CC=S,73.9
[CH2]C(=O)OC(=S)CS,[CH2-]C(=O)OC(=S)CS,66.6
CC(=O)OC(=S)C[S],CC(=O)OC(=S)C[S-],66.3